## Calculated interaction energies of CC(=O)NC[SiH3] and ethylene (C=C), Si···C (isolated molecules, molecules kept rigid in the shapes that they have in contact, zero with the same shapes far apart, from a machine-learned potential, ±0.4 kJ/mol)

{"distance_angstrom": 3.71, "interaction_energy_kj_per_mol": -11}
{"distance_angstrom": 3.91, "interaction_energy_kj_per_mol": -15}
{"distance_angstrom": 4.11, "interaction_energy_kj_per_mol": -16}
{"distance_angstrom": 4.31, "interaction_energy_kj_per_mol": -15}
{"distance_angstrom": 4.51, "interaction_energy_kj_per_mol": -14}
{"distance_angstrom": 4.81, "interaction_energy_kj_per_mol": -11}
{"distance_angstrom": 5.11, "interaction_energy_kj_per_mol": -9}
{"distance_angstrom": 5.61, "interaction_energy_kj_per_mol": -6}
{"distance_angstrom": 6.11, "interaction_energy_kj_per_mol": -4}
{"distance_angstrom": 7.11, "interaction_energy_kj_per_mol": -2}
{"distance_angstrom": 8.11, "interaction_energy_kj_per_mol": -1}
{"distance_angstrom": 10.11, "interaction_energy_kj_per_mol": 0}